Calculated bond dissociation enthalpies (gas phase, 298.15 K, ±0.5 kcal/mol)

**FCC(Cl)CCC(F)(F)F**

bond: radicals formed; bond dissociation enthalpy (kcal/mol)
C-Cl: FC[CH]CCC(F)(F)F + [Cl]; 85.1
C-C: FC[CH]Cl + [CH2]CC(F)(F)F; 89.4
C-C: [CH2]F + FC(F)(F)CC[CH]Cl; 89.8
C-C: [CH2]C(Cl)CF + [CH2]C(F)(F)F; 93.7
C-H: FC[C](Cl)CCC(F)(F)F + [H]; 96.9
C-H: FCC(Cl)[CH]CC(F)(F)F + [H]; 100.0
C-H: F[CH]C(Cl)CCC(F)(F)F + [H]; 100.0
C-C: [CH2]CC(Cl)CF + F[C](F)F; 101.4
C-H: FCC(Cl)C[CH]C(F)(F)F + [H]; 102.6
C-F: [F] + [CH2]C(Cl)CCC(F)(F)F; 111.5
C-F: FCC(Cl)CC[C](F)F + [F]; 127.8

**CP(C)(=O)Cc1cccs1**

C-P: C[P](C)=O + [CH2]c1cccs1; 71.1
C-P: [CH3] + C[P](=O)Cc1cccs1; 86.2
C-H: CP(C)(=O)[CH]c1cccs1 + [H]; 86.9
C-H: [CH2]P(C)(=O)Cc1cccs1 + [H]; 103.0
C-C: [CH2]P(C)(C)=O + [c]1cccs1; 108.8
C-H: CP(C)(=O)Cc1c[c]cs1 + [H]; 115.3
C-H: CP(C)(=O)Cc1[c]ccs1 + [H]; 115.4
C-H: CP(C)(=O)Cc1cc[c]s1 + [H]; 117.8

**Sc1ccc2ccc(Br)nc2c1**

C-Br: Sc1ccc2cc[c]nc2c1 + [Br]; 77.1
S-H: [S]c1ccc2ccc(Br)nc2c1 + [H]; 81.6
C-S: [SH] + Brc1ccc2cc[c]cc2n1; 88.2
C-H: Sc1ccc2[c]cc(Br)nc2c1 + [H]; 112.8
C-H: Sc1c[c]c2ccc(Br)nc2c1 + [H]; 113.2
C-H: Sc1[c]cc2ccc(Br)nc2c1 + [H]; 113.6
C-H: Sc1ccc2c[c]c(Br)nc2c1 + [H]; 114.7
C-H: Sc1[c]c2nc(Br)ccc2cc1 + [H]; 115.4